Geometry and vibrations of COCCOC(=O)OCc1ccc([N+](=O)[O-])cc1, C11H13NO6 (computed, isolated molecules, Å, at the energy minimum)

Harmonic vibrations (cm^-1): 15, 28, 29, 47, 55, 92, 103, 123, 142, 171, 210, 226, 262, 288, 312, 351, 399, 406, 417, 438, 470, 528, 536, 589, 640, 651, 699, 711, 768, 797, 822, 852, 856, 871, 886, 900, 935, 988, 998, 1013, 1023, 1036, 1039, 1119, 1123, 1133, 1165, 1187, 1189, 1197, 1238, 1243, 1289, 1302, 1325, 1329, 1338, 1352, 1387, 1400, 1421, 1430, 1451, 1478, 1489, 1495, 1500, 1505, 1522, 1536, 1588, 1653, 1657, 1796, 2995, 3008, 3083, 3089, 3091, 3104, 3144, 3149, 3152, 3189, 3207, 3236, 3236
Zero-point energy: 6.586 eV
Entropy at 298.15 K (vibrations below 60 cm^-1 counted as 60): 559.3 J/(mol K)
Rotational constants (GHz): 1.104, 0.154, 0.150

31
C11H13NO6
H -0.735 -4.744 -0.390
H -1.385 -2.050 -2.848
H 2.126 3.084 3.224
H -1.896 -3.635 -3.493
O -0.702 -0.789 1.316
H -0.376 -4.701 -2.127
O -0.591 -0.616 -0.933
C -2.059 -2.895 -2.704
O 2.844 5.218 0.084
C 0.536 1.868 2.409
C 0.474 -3.097 -1.002
C -0.250 1.598 1.288
N 2.701 4.617 1.139
H 0.383 1.303 3.319
H 1.088 3.895 -0.837
H -0.646 2.095 -0.757
H -1.813 0.546 2.311
H -2.012 0.617 0.545
C -0.051 2.323 0.116
C 0.917 3.318 0.058
C -0.383 -1.213 0.091
C 1.510 2.854 2.369
O 0.216 -2.392 0.220
C -1.295 0.521 1.357
O 3.345 4.829 2.156
H -3.083 -2.537 -2.756
C 1.678 3.563 1.189
C -0.641 -4.090 -1.255
H 1.412 -3.625 -0.846
O -1.897 -3.484 -1.429
H 0.586 -2.383 -1.814